Reaction thermochemistry, computed (gas phase, 298.15 K, ±0.6 kcal/mol)

reaction: type; heat of reaction (kcal/mol); ΔG (kcal/mol)
CC(=O)OC(C)Cc1ccncc1 + O[N+](=O)[O-] -> CC(=O)OC(C)Cc1ccncc1[N+](=O)[O-] + O: nitration of the aromatic ring with nitric acid; -27.4; -25.2
CC(=O)OC(C)Cc1ccncc1 + ClCl -> CC(=O)OC(C)Cc1ccncc1Cl + Cl: chlorination of the aromatic ring; -29.2; -28.4
CC(=O)OC(C)Cc1ccncc1 + ClCl -> CC(=O)OC(CCl)Cc1ccncc1 + Cl: chlorination of a saturated carbon; -26.9; -26.1
CC(=O)OC(C)Cc1ccncc1 + ClCl -> CC(=O)OC(C)Cc1ccnc(Cl)c1 + Cl: chlorination of the aromatic ring; -31.0; -30.2
CC(=O)OC(C)Cc1ccncc1 + ClCl -> CC(=O)OC(C)C(Cl)c1ccncc1 + Cl: chlorination of a saturated carbon; -28.0; -27.0
CC(=O)OC(C)Cc1ccncc1 + O[N+](=O)[O-] -> CC(=O)OC(C)Cc1ccnc([N+](=O)[O-])c1 + O: nitration of the aromatic ring with nitric acid; -29.2; -27.3
CC(=O)OC(C)Cc1ccncc1 + O -> CC(=O)O + CC(O)Cc1ccncc1: hydrolysis of the C(=O)-O bond; 3.5; 1.8
CC(=O)OC(C)Cc1ccncc1 + C -> CCOC(C)=O + CCc1ccncc1: exchange of groups with methane; 6.7; 3.5
CC(=O)OC(C)N + ClCl -> CC(N)OC(=O)CCl + Cl: chlorination of a saturated carbon; -23.1; -22.3
CC(=O)OC(C)N + O -> CC(=O)O + CC(N)O: hydrolysis of the C(=O)-O bond; 3.8; 2.5
CC(=O)OC(C)N + ClCl -> CC(=O)OC(N)CCl + Cl: chlorination of a saturated carbon; -27.4; -26.8
CC(=O)OC(C)N + C -> CC + CC(=O)OCN: exchange of groups with methane; 7.5; 6.2
CC(=O)OC(C)Oc1ccccc1 + ClCl -> CC(OC(=O)CCl)Oc1ccccc1 + Cl: chlorination of a saturated carbon; -22.9; -21.9
CC(=O)OC(C)Oc1ccccc1 + O -> CC(=O)O + CC(O)Oc1ccccc1: hydrolysis of the C(=O)-O bond; 0.9; -0.8
CC(=O)OC(C)Oc1ccccc1 + ClCl -> CC(=O)OC(CCl)Oc1ccccc1 + Cl: chlorination of a saturated carbon; -25.8; -25.1
CC(=O)OC(C)Oc1ccccc1 + C -> CC + CC(OC=O)Oc1ccccc1: exchange of groups with methane; 10.5; 10.1
CC(=O)OC(C)Oc1ccccc1 + ClCl -> CC(=O)OC(C)Oc1ccccc1Cl + Cl: chlorination of the aromatic ring; -27.6; -26.9
CC(=O)OC(C)Oc1ccccc1 + O[N+](=O)[O-] -> CC(=O)OC(C)Oc1ccc([N+](=O)[O-])cc1 + O: nitration of the aromatic ring with nitric acid; -31.3; -29.7
CC(=O)OC(C)Oc1ccccc1 + O[N+](=O)[O-] -> CC(=O)OC(C)Oc1cccc([N+](=O)[O-])c1 + O: nitration of the aromatic ring with nitric acid; -30.4; -28.8
CC(=O)OC(C)Oc1ccccc1 + ClCl -> CC(=O)OC(C)Oc1cccc(Cl)c1 + Cl: chlorination of the aromatic ring; -29.3; -28.6
CC(=O)OC(C)P(C)C + ClCl -> CC(=O)OC(C)(Cl)P(C)C + Cl: chlorination of a saturated carbon; -27.5; -26.2
CC(=O)OC(C)P(C)C + ClCl -> CC(=O)OC(CCl)P(C)C + Cl: chlorination of a saturated carbon; -27.6; -26.9
CC(=O)OC(C)P(C)C + O -> CC(=O)O + CC(O)P(C)C: hydrolysis of the C(=O)-O bond; 4.1; 2.6
CC(=O)OC(C)P(C)C + C -> CC + CC(=O)OCP(C)C: exchange of groups with methane; 5.5; 4.6
CC(=O)OC(C)S(C)=O + ClCl -> CC(=O)OC(C)(Cl)S(C)=O + Cl: chlorination of a saturated carbon; -26.1; -25.3
CC(=O)OC(C)S(C)=O + O -> CC(=O)O + CC(O)S(C)=O: hydrolysis of the C(=O)-O bond; -1.6; -2.7
CC(=O)OC(C)S(C)=O + ClCl -> CC(=O)OC(CCl)S(C)=O + Cl: chlorination of a saturated carbon; -26.0; -25.5
CC(=O)OC(C)S(C)=O + C -> CC + CC(OC=O)S(C)=O: exchange of groups with methane; 10.7; 10.3
CC(=O)OC(C)[SiH3] + C -> CC + CC(=O)OC[SiH3]: exchange of groups with methane; 5.3; 3.5
CC(=O)OC(C)[SiH3] + ClCl -> CC(=O)OC(C)([SiH3])Cl + Cl: chlorination of a saturated carbon; -31.0; -30.1
CC(=O)OC(C)[SiH3] + ClCl -> CC([SiH3])OC(=O)CCl + Cl: chlorination of a saturated carbon; -22.4; -22.2
CC(=O)OC(C)[SiH3] + O -> CC(=O)O + CC(O)[SiH3]: hydrolysis of the C(=O)-O bond; 4.9; 2.9
CC(=O)OC(C)[SiH3] + C -> CC + CC([SiH3])OC=O: exchange of groups with methane; 10.3; 10.1